A distorted molecule, calculated positions (Å) and forces (eV/Å, ±0.009). Atoms in the order of the SMILES, hydrogens last

# CO[C@H]1C=C(c2ccccc2)C1

Energy above the relaxed shape: 7.036 eV

atom x y z Fx Fy Fz
C1 1.948 1.240 -3.618 0.662 -1.386 -1.196
O2 0.636 1.152 -3.043 1.641 1.285 -0.353
C3 0.821 1.518 -1.686 -8.151 -13.009 0.005
C4 -0.572 1.270 -0.917 2.623 0.472 -0.832
C5 -0.074 0.237 -0.107 -0.272 5.126 -5.448
C6 -0.633 -0.264 0.949 -1.802 -7.851 8.489
C7 -1.907 -0.101 1.389 0.704 -1.000 1.938
C8 -2.416 -0.712 2.532 -0.426 -5.328 3.787
C9 -1.764 -1.866 3.294 1.409 5.652 -5.500
C10 -0.415 -2.038 2.838 -7.036 -5.670 10.370
C11 0.038 -1.517 1.888 8.233 11.943 -17.383
C12 1.211 0.178 -0.742 5.244 3.413 0.157
H13 2.589 0.466 -3.169 -0.266 -0.301 -0.223
H14 1.989 1.086 -4.752 -0.596 0.325 1.701
H15 2.514 2.123 -3.350 -0.463 0.840 -0.140
H16 1.223 2.321 -1.544 4.942 8.910 1.586
H17 -1.422 1.920 -1.118 -0.312 -0.562 0.672
H18 -2.475 0.587 0.939 -2.376 2.506 -1.665
H19 -3.439 -0.756 2.949 0.241 1.420 -1.081
H20 -2.048 -2.309 4.158 -1.506 -1.051 2.265
H21 0.174 -2.702 3.312 1.789 -2.376 1.890
H22 1.121 -1.423 1.339 -2.125 -1.526 2.270
H23 1.493 -0.708 -1.294 0.098 -0.093 -0.153
H24 2.172 0.611 -0.082 -2.255 -1.738 -1.158